## Calculated bonds broken and formed (gas phase, 298.15 K, bond dissociation enthalpies in kJ/mol, ±2 kJ/mol)

CSC1CCC(=O)C(C2CC2)C1 + water (O) → hydroxycyclopropane (OC1CC1) + CSC1CCC(=O)CC1
Broken: C-C in CSC1CCC(=O)C(C2CC2)C1 376.8, O-H in water (O) 496.4
Formed: C-O in hydroxycyclopropane (OC1CC1) 429.6, C-H in CSC1CCC(=O)CC1 383.2
ΔH = 873.2 - 812.8 = 60.4 kJ/mol

N#CC1CCCC1c1ccccc1 + hydrogen sulfide (S) → N#CC1CCCC1S + benzene (c1ccccc1)
Broken: C-C in N#CC1CCCC1c1ccccc1 419.0, S-H in hydrogen sulfide (S) 380.5
Formed: C-S in N#CC1CCCC1S 303.8, C-H in benzene (c1ccccc1) 471.0
ΔH = 799.5 - 774.8 = 24.7 kJ/mol

C#CC(C)CC(F)(F)F + hydrogen peroxide (OO) → OCC(F)(F)F + C#CC(C)O
Broken: C-C in C#CC(C)CC(F)(F)F 331.6, O-O in hydrogen peroxide (OO) 209.5
Formed: C-O in OCC(F)(F)F 397.9, C-O in C#CC(C)O 344.7
ΔH = 541.1 - 742.6 = -201.5 kJ/mol

CC(C)(C)CNC(=O)OCCO + hydrogen chloride (Cl) → CC(C)(C)Cl + CNC(=O)OCCO
Broken: C-C in CC(C)(C)CNC(=O)OCCO 345.0, Cl-H in hydrogen chloride (Cl) 431.1
Formed: C-Cl in CC(C)(C)Cl 357.3, C-H in CNC(=O)OCCO 394.9
ΔH = 776.1 - 752.2 = 23.9 kJ/mol